Calculated positions (bohr), a relaxed molecule. Atoms in the order of the SMILES, hydrogens last

**O=C(CCF)OCc1ccco1**

21
O=C(CCF)OCc1ccco1
O -1.930 -1.980 -1.441
C -2.378 0.011 -0.437
C -4.504 0.449 1.407
C -6.782 -1.139 0.780
F -7.848 -0.267 -1.451
O -1.006 2.117 -0.771
C 1.185 1.817 -2.374
C 3.347 0.717 -0.990
C 4.215 -1.682 -0.717
C 6.358 -1.532 0.921
C 6.618 0.944 1.517
O 4.803 2.353 0.372
H -3.800 -0.079 3.275
H -4.992 2.445 1.464
H -8.213 -0.990 2.252
H -6.255 -3.105 0.496
H 1.622 3.717 -3.008
H 0.688 0.624 -3.968
H 3.390 -3.337 -1.562
H 7.544 -3.052 1.560
H 7.941 1.969 2.665